# Isomers, computed (isolated molecules, 298.15 K)

## C9H8ClNO3 (±0.2 kcal/mol)

{"isomer": "O=[N+]([O-])/C=C(\\O)Cc1ccc(Cl)cc1", "relative_enthalpy_kcal_per_mol": 0.0}
{"isomer": "O=[N+]([O-])/C=C(/O)Cc1ccc(Cl)cc1", "relative_enthalpy_kcal_per_mol": 9.1}

## C15H23N3OS (±0.3 kcal/mol)

{"isomer": "O=C(N[C@@]12CCCN[C@H]1CCCCNC2)c1ccsc1", "relative_enthalpy_kcal_per_mol": 0.0}
{"isomer": "O=C(N[C@@]12CCCN[C@@H]1CCCCNC2)c1ccsc1", "relative_enthalpy_kcal_per_mol": 2.1}

## C10H11NO2S (±0.2 kcal/mol)

{"isomer": "C[S@@](=O)CC(=O)/C=C\\c1ccncc1", "relative_enthalpy_kcal_per_mol": 5.8}
{"isomer": "C[S@@](=O)CC(=O)/C=C/c1ccncc1", "relative_enthalpy_kcal_per_mol": 0.0}

## C9H16BNO3 (±0.2 kcal/mol)

{"isomer": "CC(=O)[C@@]12CCC[C@@H](B(O)O)[C@H]1CN2", "relative_enthalpy_kcal_per_mol": 10.6}
{"isomer": "CC(=O)[C@@]12CCC[C@@H](B(O)O)[C@@H]1CN2", "relative_enthalpy_kcal_per_mol": 0.0}
{"isomer": "CC(=O)[C@@]12CCC[C@H](B(O)O)[C@H]1CN2", "relative_enthalpy_kcal_per_mol": 9.2}
{"isomer": "CC(=O)[C@@]12CCC[C@H](B(O)O)[C@@H]1CN2", "relative_enthalpy_kcal_per_mol": 2.0}

## C9H13F3O3 (±0.2 kcal/mol)

{"isomer": "CC(=O)[C@@H]1CCCC[C@@H](OC(F)(F)F)O1", "relative_enthalpy_kcal_per_mol": 0.0}
{"isomer": "CC(=O)[C@@H]1CCCC[C@H](OC(F)(F)F)O1", "relative_enthalpy_kcal_per_mol": 2.8}

## C16H22N2O3 (±0.9 kcal/mol)

{"isomer": "O=C(O)c1ccc(NC[C@@]23CCCC[C@@H]2NCOC3)cc1", "relative_enthalpy_kcal_per_mol": 16.5}
{"isomer": "CC(C)(CO)[C@@H](CO)c1ccc(OCc2cc[nH]c2)nc1", "relative_enthalpy_kcal_per_mol": 44.0}
{"isomer": "CCc1c(O)cc(NC(C)=O)cc1C(=O)NC1CCCC1", "relative_enthalpy_kcal_per_mol": 0.0}